Relaxed molecules: calculated positions (Å); atoms in the order of the SMILES, hydrogens last

Cc1ccc([C@H]2NC(=O)[C@@H]2C#N)cc1:

Double bond: C8=O9
Triple bond: C11#N12
Aromatic bonds: C2:C3, C2:C14, C3:C4, C4:C5, C5:C13, C13:C14

atom x y z
C1 -3.485 1.424 -1.369
C2 -2.236 0.856 -0.760
C3 -1.863 1.187 0.543
C4 -0.726 0.640 1.122
C5 0.074 -0.248 0.406
C6 1.330 -0.781 1.027
N7 1.773 -2.099 0.570
C8 2.990 -1.712 0.095
O9 3.910 -2.289 -0.406
C10 2.681 -0.229 0.455
C11 3.574 0.391 1.413
N12 4.263 0.872 2.207
C13 -0.289 -0.582 -0.896
C14 -1.431 -0.036 -1.468
H15 -4.364 0.877 -1.027
H16 -3.618 2.468 -1.088
H17 -3.456 1.363 -2.455
H18 -2.472 1.879 1.111
H19 -0.455 0.907 2.136
H20 1.289 -0.699 2.113
H21 1.346 -3.008 0.637
H22 2.549 0.397 -0.424
H23 0.320 -1.274 -1.464
H24 -1.701 -0.305 -2.481

CC(=O)C[C@H]1C[C@@H]1/C=C\Br:

Double bonds: C2=O3, C8=C9

atom x y z
C1 -0.882 -2.118 -0.874
C2 -1.847 -1.290 -0.066
O3 -3.011 -1.171 -0.381
C4 -1.296 -0.570 1.150
C5 -0.613 0.711 0.735
C6 0.400 1.350 1.628
C7 0.849 0.687 0.346
C8 1.297 1.517 -0.777
C9 2.168 1.179 -1.724
Br10 3.029 -0.501 -1.794
H11 -1.375 -2.501 -1.761
H12 -0.519 -2.948 -0.266
H13 -0.013 -1.523 -1.155
H14 -0.578 -1.206 1.673
H15 -2.129 -0.353 1.818
H16 -1.234 1.386 0.160
H17 0.434 2.430 1.669
H18 0.646 0.848 2.551
H19 1.352 -0.265 0.454
H20 0.864 2.509 -0.857
H21 2.452 1.829 -2.534

COC(=O)[C@H]1CC[C@H]1[S@@](C)=O:

Double bonds: C3=O4, S9=O11

atom x y z
C1 -1.847 1.224 2.457
O2 -1.304 0.058 1.825
C3 -1.593 -0.043 0.519
O4 -2.377 0.662 -0.059
C5 -0.804 -1.171 -0.102
C6 -0.981 -1.248 -1.630
C7 0.323 -0.437 -1.801
C8 0.691 -0.821 -0.355
S9 1.468 0.434 0.688
C10 2.993 0.503 -0.261
O11 0.760 1.711 0.421
H12 -1.532 1.167 3.493
H13 -1.441 2.110 1.977
H14 -2.931 1.224 2.382
H15 -0.971 -2.073 0.483
H16 -0.875 -2.270 -1.988
H17 -1.892 -0.803 -2.017
H18 1.014 -0.732 -2.587
H19 0.116 0.631 -1.858
H20 1.313 -1.715 -0.288
H21 3.605 1.278 0.192
H22 2.756 0.766 -1.289
H23 3.504 -0.457 -0.203

CC(C)[C@H](c1ccccc1)C(F)F:

Aromatic bonds: C5:C6, C5:C10, C6:C7, C7:C8, C8:C9, C9:C10

atom x y z
C1 1.987 -0.732 0.735
C2 0.926 -1.348 -0.172
C3 1.578 -2.340 -1.131
C4 0.155 -0.229 -0.897
C5 -0.512 0.724 0.070
C6 -1.514 0.285 0.938
C7 -2.117 1.169 1.826
C8 -1.727 2.504 1.860
C9 -0.733 2.950 0.998
C10 -0.134 2.065 0.109
C11 -0.879 -0.733 -1.892
F12 -0.287 -1.178 -3.035
F13 -1.586 -1.781 -1.384
H14 2.527 -1.513 1.268
H15 1.554 -0.056 1.469
H16 2.711 -0.169 0.143
H17 0.211 -1.889 0.451
H18 0.846 -2.888 -1.718
H19 2.246 -1.823 -1.822
H20 2.170 -3.059 -0.565
H21 0.868 0.344 -1.496
H22 -1.827 -0.750 0.919
H23 -2.892 0.815 2.490
H24 -2.197 3.190 2.551
H25 -0.423 3.986 1.017
H26 0.643 2.417 -0.557
H27 -1.594 0.039 -2.176

C#C[C@H](C=C)OC/C=C\CCO:

Double bonds: C4=C5, C8=C9
Triple bond: C1#C2

atom x y z
C1 0.802 -2.599 -0.257
C2 1.078 -1.441 -0.457
C3 1.389 -0.019 -0.710
C4 2.330 0.119 -1.867
C5 1.980 0.703 -3.009
O6 2.010 0.577 0.417
C7 1.158 0.650 1.559
C8 0.009 1.583 1.335
C9 -1.288 1.261 1.313
C10 -1.898 -0.092 1.511
C11 -2.747 -0.513 0.316
O12 -1.996 -0.622 -0.880
H13 0.590 -3.626 -0.089
H14 0.447 0.489 -0.942
H15 3.322 -0.292 -1.720
H16 2.673 0.786 -3.833
H17 0.987 1.110 -3.146
H18 1.800 1.025 2.353
H19 0.825 -0.352 1.838
H20 0.288 2.613 1.146
H21 -1.997 2.058 1.118
H22 -2.548 -0.071 2.391
H23 -1.139 -0.852 1.695
H24 -3.511 0.237 0.118
H25 -3.256 -1.454 0.543
H26 -1.309 -1.282 -0.745

C=CO[C@H](/C=C\C)C(=O)O:

Double bonds: C1=C2, C5=C6, C8=O9

atom x y z
C1 -1.629 1.780 -1.647
C2 -1.819 0.475 -1.839
O3 -1.192 -0.559 -1.221
C4 -0.225 -0.209 -0.255
C5 0.469 -1.476 0.151
C6 1.714 -1.553 0.621
C7 2.659 -0.417 0.845
C8 -0.840 0.435 0.982
O9 -0.292 1.293 1.624
O10 -2.021 -0.104 1.311
H11 -2.215 2.468 -2.233
H12 -0.927 2.193 -0.938
H13 -2.536 0.097 -2.553
H14 0.477 0.519 -0.665
H15 -0.140 -2.366 0.058
H16 2.082 -2.538 0.884
H17 2.266 0.532 0.491
H18 2.862 -0.304 1.911
H19 3.613 -0.611 0.355
H20 -2.308 0.343 2.117